## Conformers of C[C@@]1(/C(C=O)=N/c2nccnn2)NCS[C@]2(O)C[C@@H](B(O)O)C[C@@H]21 (calculated, gas phase, atoms numbered as in the SMILES, hydrogens last, ±0.4 kJ/mol)

conformer  shape                                                                                                                                                                                                                           energy above the lowest (kJ/mol)
1          C1-C2-C3-C4 86°; C2-C3-C4-O5 127°; C3-N6-C7-N8 130°; S15-C16-O17-H34 -54°; C18-C19-B20-O21 19°; C1 on C2 axial; C3 on C2 equatorial; O17 on C16 axial; C18 on C16 equatorial; C23 on C24 axial                                  0.00
2          C1-C2-C3-C4 131°; C2-C3-C4-O5 38°; C3-N6-C7-N8 57°; S15-C16-O17-H34 -51°; C18-C19-B20-O21 34°; C1 on C2 axial; C3 on C2 equatorial; O17 on C16 axial; C18 on C16 equatorial; C23 on C24 axial; hydrogen bond N13-H···O5 2.09 Å  18.86
3          C1-C2-C3-C4 -59°; C2-C3-C4-O5 -16°; C3-N6-C7-N8 131°; S15-C16-O17-H34 47°; C18-C19-B20-O21 30°                                                                                                                                  23.71